## Bond dissociation enthalpies of COC(=O)c1cccc(C(=O)CC2CC2)c1 (computed, gas phase, 298.15 K, ±3 kJ/mol)

bond: radicals formed; bond dissociation enthalpy (kJ/mol)
- C-O: [CH3] (methyl radical) + [O]C(=O)c1cccc(C(=O)CC2CC2)c1; 369
- C-O: C[O] (methoxy radical) + O=[C]c1cccc(C(=O)CC2CC2)c1; 423
- C-C: CO[C]=O + O=C(CC1CC1)c1c[c]ccc1; 451
- C-C: COC(=O)c1c[c]ccc1 + O=[C]CC1CC1; 410
- C-C: COC(=O)c1cccc([C]=O)c1 + [CH2]C1CC1; 342
- C-C: [CH2]C(=O)c1cccc(C(=O)OC)c1 + [CH]1CC1; 388
- C-H: [CH2]OC(=O)c1cccc(C(=O)CC2CC2)c1 + [H] (hydrogen atom); 415
- C-H: COC(=O)c1[c]ccc(C(=O)CC2CC2)c1 + [H] (hydrogen atom); 476
- C-H: COC(=O)c1c[c]cc(C(=O)CC2CC2)c1 + [H] (hydrogen atom); 472
- C-H: COC(=O)c1cc[c]c(C(=O)CC2CC2)c1 + [H] (hydrogen atom); 470
- C-H: COC(=O)c1cccc(C(=O)[CH]C2CC2)c1 + [H] (hydrogen atom); 366
- C-H: COC(=O)c1cccc(C(=O)C[C]2CC2)c1 + [H] (hydrogen atom); 445
- C-H: COC(=O)c1cccc(C(=O)CC2[CH]C2)c1 + [H] (hydrogen atom); 455
- C-H: COC(=O)c1[c]c(C(=O)CC2CC2)ccc1 + [H] (hydrogen atom); 472